Geometry (computed, isolated molecules, Å, at the energy minimum)

CN[C@@]1(OC(=O)C2CNC2)O[C@@H](CN)[C@@H](NO)[C@]1(NN)C(=O)O, C11H22N6O6:

45
CN[C@@]1(OC(=O)C2CNC2)O[C@@H](CN)[C@@H](NO)[C@]1(NN)C(=O)O C11H22N6O6
H -2.03 2.74 -1.00
C 0.22 0.12 -2.27
H -1.41 -1.65 0.09
C -0.56 -0.14 -0.94
N -2.44 0.91 4.78
N 2.74 0.96 -3.80
C 0.60 0.04 0.08
H -1.98 2.46 3.32
C -2.11 1.39 3.41
H 1.06 2.11 -2.14
H 0.78 -1.94 0.37
C 1.33 1.10 -1.83
H 0.18 -1.74 -4.55
H -1.97 -1.14 4.24
H -0.41 0.58 -3.02
H 3.69 1.08 -4.13
H -3.41 0.64 4.89
H 3.40 1.53 -1.90
N 1.37 -1.15 0.15
C -1.59 0.96 -0.65
H 0.04 1.13 3.80
H -0.91 -0.45 5.50
H -2.96 -0.88 -1.58
H -2.78 1.03 2.63
N 0.78 -1.09 -2.87
C -0.82 0.53 3.48
C 2.72 0.80 -2.35
H 2.38 0.12 -4.22
N -1.16 -1.46 -0.87
O 0.17 0.56 1.37
O -1.34 2.12 -1.27
H -2.01 -1.74 -2.63
N -2.31 -1.66 -1.67
H 2.24 -0.95 2.10
C -0.48 -0.23 2.24
H 0.92 -1.77 -2.13
H 3.03 -0.19 -2.01
C -1.51 -0.23 4.62
O -0.24 -1.69 -3.70
H 3.09 -2.00 0.95
C 2.52 -1.08 1.05
O -0.78 -1.38 2.02
O -2.56 0.79 0.05
H 3.15 -0.24 0.76
O 1.35 1.10 -0.39

Rotational constants (GHz): 0.471, 0.185, 0.171

CN[C@@]1(OC(F)(F)F)[C@@H](Br)[C@@](F)(OC)[C@@]1(CN)[N+](=O)[O-], C8H12BrF4N3O4:

32
CN[C@@]1(OC(F)(F)F)[C@@H](Br)[C@@](F)(OC)[C@@]1(CN)[N+](=O)[O-] C8H12BrF4N3O4
O 0.61 -1.66 1.60
C -0.32 -1.28 0.69
H -0.63 -1.63 -1.41
H 2.43 1.94 -1.81
H 2.43 -0.27 -0.76
O -0.04 0.85 -1.92
C 0.20 -1.39 -0.75
F 1.56 0.10 -3.29
C 0.48 0.13 -0.78
F -1.50 -1.97 0.87
H -1.97 1.57 -0.48
C 0.13 -2.02 2.90
C 0.27 0.44 -3.15
N -0.18 1.22 1.46
H -0.29 -3.03 2.87
H -0.61 -1.32 3.26
C -0.55 0.25 0.40
O -0.13 0.85 2.61
C 2.32 1.78 -0.74
H -2.81 1.32 1.72
N 1.80 0.45 -0.43
O -0.03 2.38 1.08
F -0.44 -0.64 -3.52
H -2.99 -0.30 1.54
F -0.00 1.41 -4.00
H 1.66 2.54 -0.34
Br 1.60 -2.63 -1.13
C -2.00 0.58 -0.02
H -2.30 -0.13 -0.78
H 1.00 -2.00 3.54
N -2.97 0.58 1.05
H 3.29 1.88 -0.26

Rotational constants (GHz): 0.346, 0.275, 0.207

CN[C@@]1(OC(F)(F)F)[C@@H](Br)[C@](F)(OC)[C@]1(CN)[N+](=O)[O-], C8H12BrF4N3O4:

32
CN[C@@]1(OC(F)(F)F)[C@@H](Br)[C@](F)(OC)[C@]1(CN)[N+](=O)[O-] C8H12BrF4N3O4
O 1.91 -0.38 -0.63
H 1.06 2.34 -0.16
H -1.00 -0.46 -2.47
O 0.46 -2.41 0.56
C 3.12 -0.11 -0.10
C -0.54 -0.51 -0.39
F -1.80 1.03 0.93
O -0.51 -2.64 -1.36
H -0.64 -0.64 3.61
H 0.77 2.80 -2.47
C -1.48 -0.20 -1.52
Br 0.79 1.95 2.36
F 3.23 -0.52 1.16
H -3.50 -0.38 -1.77
H 0.99 -0.46 1.82
N -2.75 -0.87 -1.31
H -2.19 -1.50 3.65
H -1.64 0.88 -1.50
O -1.58 -1.01 1.80
F 3.41 1.20 -0.10
C -1.64 -0.69 3.19
N -0.17 -1.98 -0.39
H -2.16 0.25 3.34
N 0.64 1.65 -0.75
H 2.11 1.65 -2.31
F 4.03 -0.73 -0.82
C -0.99 -0.07 1.04
H -2.72 -1.81 -1.67
C 1.04 1.80 -2.15
C 0.47 0.36 1.34
H 0.50 1.09 -2.77
C 0.76 0.37 -0.18

Rotational constants (GHz): 0.330, 0.293, 0.218